Reaction enthalpies from bond strengths (computed, gas phase, 298.15 K, bond dissociation enthalpies in kJ/mol, from a machine-learned potential, ±2 kJ/mol)

CC(C)(C)C1=CCCS1(=O)=O + chlorine, ClCl → hydrogen chloride, Cl + CC(C)(C)C1=CC(Cl)CS1(=O)=O
Broken: H-C in CC(C)(C)C1=CCCS1(=O)=O 358.9, Cl-Cl in chlorine, ClCl 242.0
Formed: H-Cl in hydrogen chloride, Cl 431.1, C-Cl in CC(C)(C)C1=CC(Cl)CS1(=O)=O 286.0
ΔH = 600.9 - 717.1 = -116.2 kJ/mol

CCSCc1ccc([N+](=O)[O-])cc1 + water, O → methanol, CO + CSCc1ccc([N+](=O)[O-])cc1
Broken: C-C in CCSCc1ccc([N+](=O)[O-])cc1 348.8, O-H in water, O 496.4
Formed: C-O in methanol, CO 384.1, C-H in CSCc1ccc([N+](=O)[O-])cc1 395.6
ΔH = 845.2 - 779.7 = 65.5 kJ/mol

NC(=O)c1c[nH]c2cc(S)ccc12 + chloromethane, CCl → acetamide, CC(N)=O + Sc1ccc2c(Cl)c[nH]c2c1
Broken: C-C in NC(=O)c1c[nH]c2cc(S)ccc12 457.6, C-Cl in chloromethane, CCl 349.7
Formed: C-C in acetamide, CC(N)=O 366.9, C-Cl in Sc1ccc2c(Cl)c[nH]c2c1 426.7
ΔH = 807.3 - 793.6 = 13.7 kJ/mol